**Calculated conformers of N[C@@H]1OCNC[C@H]1C(F)F (gas phase, atoms numbered as in the SMILES, hydrogens last, ±0.1 kcal/mol)**

| conformer | shape | ΔE (kcal/mol) |
| --- | --- | --- |
| 1 | H11-N1-C2-O3 -64°; C6-C7-C8-F9 -58°; N1 on C2 equatorial; C8 on C7 equatorial | 0.00 |
| 2 | H11-N1-C2-O3 -53°; C6-C7-C8-F9 -153°; N1 on C2 equatorial; C8 on C7 equatorial | 2.31 |
| 3 | H11-N1-C2-O3 -55°; C6-C7-C8-F9 77°; N1 on C2 equatorial; C8 on C7 equatorial | 3.46 |
| 4 | H11-N1-C2-O3 -64°; C6-C7-C8-F9 -55°; N1 on C2 axial; C8 on C7 axial | 3.78 |
| 5 | H11-N1-C2-O3 -58°; C6-C7-C8-F9 -177°; N1 on C2 axial; C8 on C7 axial | 5.48 |